**Computed reaction thermochemistry (gas phase, 298.15 K, ±0.02 eV)**

reaction: heat of reaction (eV)
- NC(=S)CCl + chlorine, ClCl -> NC(=S)C(Cl)Cl + hydrogen chloride, Cl: -1.022